## Electron affinities of radicals (calculated, isolated molecules, 298.15 K, machine-learned potential, ±0.5 kcal/mol)

radical	anion	electron affinity (kcal/mol)
C1CC2CC[N]C2C1	C1CC2CC[N-]C2C1	18.6
C1CC2CCOC2C[N]1	C1CC2CCOC2C[N-]1	21.6